Tautomers (computed, gas phase, 298.15 K, ±0.7 kcal/mol):

tautomer A: tautomer B, ΔH (A to B) (kcal/mol), ΔG (A to B) (kcal/mol)
C=C(O)c1cccc2ccc(C#N)cc12: CC(=O)c1cccc2ccc(C#N)cc12, -10.9, -11.1
C=C(O)c1cccc2ccc(C(=O)O)cc12: CC(=O)c1cccc2ccc(C(=O)O)cc12, -11.1, -11.2
C=C(O)C1C=CC=c2ccc(=C(C)C)cc21: CC(=O)c1cccc2ccc(C(C)C)cc12, -49.2, -47.9
CC(C)=c1ccc2cccc(=C(C)O)c2c1: CC(=O)c1cccc2ccc(C(C)C)cc12, -38.1, -36.9
C=C(O)c1cccc2ccc(C(C)C)cc12: CC(=O)c1cccc2ccc(C(C)C)cc12, -11.2, -11.3
CC(=O)C1C=CC=c2ccc(=C(C)C)cc21: CC(=O)c1cccc2ccc(C(C)C)cc12, -36.5, -34.9
C=C(O)c1cccc2ccc(C(F)(F)F)cc12: CC(=O)c1cccc2ccc(C(F)(F)F)cc12, -11.0, -11.2
C=c1ccc2cccc(=C(C)O)c2c1: CC(=O)c1cccc2ccc(C)cc12, -39.7, -40.1
C=C(O)C1C=CC=c2ccc(=C)cc21: CC(=O)c1cccc2ccc(C)cc12, -51.1, -51.4
C=c1ccc2c(c1)C(C(C)=O)C=CC=2: CC(=O)c1cccc2ccc(C)cc12, -38.4, -38.3
C=C(O)c1cccc2ccc(C)cc12: CC(=O)c1cccc2ccc(C)cc12, -11.2, -11.3
C=C(O)c1cccc2ccc(C3CC3)cc12: CC(=O)c1cccc2ccc(C3CC3)cc12, -11.8, -11.9
C=C(O)C1C=CC=c2ccc(=C3CC3)cc21: CC(=O)c1cccc2ccc(C3CC3)cc12, -59.1, -58.3
CC(O)=c1cccc2ccc(=C3CC3)cc12: CC(=O)c1cccc2ccc(C3CC3)cc12, -47.9, -47.1
CC(=O)C1C=CC=c2ccc(=C3CC3)cc21: CC(=O)c1cccc2ccc(C3CC3)cc12, -46.4, -45.3